**Proton affinities, calculated (isolated molecules, 298.15 K, ±0.02 eV)**

N#Cc1nncnc1F:

ion formed: atom | proton affinity (eV)
N#Cc1n[nH+]cnc1F: N | 8.299
N#Cc1[nH+]ncnc1F: N | 8.050
[NH+]#Cc1nncnc1F: N | 7.620
N#Cc1nnc[nH+]c1F: N | 7.585

N#Cc1nnco1:

N#Cc1n[nH+]co1: N | 8.148
N#Cc1[nH+]nco1: N | 8.098
[NH+]#Cc1nnco1: N | 7.416

N#Cc1nncs1:

N#Cc1n[nH+]cs1: N | 8.506
N#Cc1[nH+]ncs1: N | 8.457
[NH+]#Cc1nncs1: N | 7.756

N#Cc1nnn[nH]1:

N#Cc1n[nH+]n[nH]1: N | 8.125
N#Cc1[nH]nn[nH+]1: N | 8.110
N#Cc1nn[nH+][nH]1: N | 7.440
[NH+]#Cc1nnn[nH]1: N | 7.295

N#Cc1nnncc1F:

N#Cc1n[nH+]ncc1F: N | 8.404
N#Cc1nn[nH+]cc1F: N | 8.171
N#Cc1[nH+]nncc1F: N | 8.084
[NH+]#Cc1nnncc1F: N | 7.520

N#Cc1nnncc1N:

N#Cc1n[nH+]ncc1N: N | 9.258
N#Cc1nn[nH+]cc1N: N | 8.848
N#Cc1[nH+]nncc1N: N | 8.739
[NH+]#Cc1nnncc1N: N | 7.865
N#Cc1nnncc1[NH3+]: N | 7.571

N#Cc1nnno1:

N#Cc1[nH+]nno1: N | 7.395
N#Cc1n[nH+]no1: N | 7.139
[NH+]#Cc1nnno1: N | 6.981
N#Cc1nn[nH+]o1: N | 6.667

N#Cc1nnns1:

N#Cc1n[nH+]ns1: N | 7.903
N#Cc1[nH+]nns1: N | 7.886
N#Cc1nn[nH+]s1: N | 7.536
[NH+]#Cc1nnns1: N | 7.383

N#Cc1nnsn1:

N#Cc1nsn[nH+]1: N | 7.860
[NH+]#Cc1nnsn1: N | 7.609
N#Cc1n[nH+]sn1: N | 7.542
N#Cc1nns[nH+]1: N | 7.355

N#Cc1nsnc1F:

[NH+]#Cc1nsnc1F: N | 7.746
N#Cc1[nH+]snc1F: N | 7.670
N#Cc1ns[nH+]c1F: N | 7.611

N#Cc1nsnc1NN:

N#Cc1ns[nH+]c1NN: N | 8.774
N#Cc1nsnc1N[NH3+]: N | 8.480
[NH+]#Cc1nsnc1NN: N | 8.369
N#Cc1[nH+]snc1NN: N | 8.364
N#Cc1nsnc1[NH2+]N: N | 8.162

N#Cc1occ(OC(F)C#Cn2cnnc2F)c1CCOB(O)O:

N#Cc1occ(OC(F)C#Cn2c[nH+]nc2F)c1CCOB(O)O: N | 9.467
N#Cc1occ(OC(F)C#Cn2cn[nH+]c2F)c1CCOB(O)O: N | 9.253
N#Cc1occ(OC(F)C#Cn2cnnc2F)c1CC[OH+]B(O)O: O | 8.276
[NH+]#Cc1occ(OC(F)C#Cn2cnnc2F)c1CCOB(O)O: N | 8.275
N#Cc1occ([OH+]C(F)C#Cn2cnnc2F)c1CCOB(O)O: O | 7.260